Bonds broken and formed (calculated, gas phase, 298.15 K, bond dissociation enthalpies in kJ/mol, from a machine-learned potential, ±2 kJ/mol)

O=S(=O)(O)OCS + chloromethane (CCl) -> COS(=O)(=O)OCS + hydrogen chloride (Cl): ΔH 16 kJ/mol
  broken: O-H in O=S(=O)(O)OCS 466, C-Cl in chloromethane (CCl) 350
  formed: O-C in COS(=O)(=O)OCS 369, H-Cl in hydrogen chloride (Cl) 431